Geometry (computed, isolated molecules, Å, at the energy minimum)

**c1nc2c([nH]1)S[C@H](NC[C@@]13NCNC[C@H]1CSS3)C2, C11H17N5S3**

36
C11H17N5S3
C -2.7602 1.2352 1.4698
H 0.5934 -4.8014 -2.7673
H 2.5279 -0.2309 -2.1547
H 3.6739 -0.9310 -1.0131
C -0.3541 1.8288 1.0337
C 2.5384 -4.1366 -3.3221
C 1.3064 -2.9714 -1.9393
H -1.0655 0.5561 3.5694
H -1.7684 2.0790 4.1496
H -1.7931 3.0436 1.9750
C 2.6900 -1.0615 -1.4607
C -1.5419 1.9809 1.9998
H 0.6480 0.1561 1.9394
C 2.5108 -2.3728 -2.1396
N -3.0372 1.7695 0.1381
N 1.2112 0.3003 -0.0585
H -0.9096 3.2681 -0.2750
H 2.8196 -4.9368 -3.9839
H -0.6197 -0.2998 0.8013
N 3.2834 -3.1005 -3.0105
H -1.6546 0.5288 -0.9235
H -3.6203 1.4303 2.1102
C 1.6253 -1.0108 -0.3548
S 0.1625 -2.1817 -0.8997
C -1.9136 1.5846 -0.7762
H -3.8686 1.3436 -0.2492
C -1.1090 1.6330 3.4085
N -0.7155 2.2723 -0.3110
S 0.5941 2.2871 3.6569
H 1.9803 -1.5027 0.5498
N 1.3164 -4.1103 -2.6971
S 0.8919 2.9795 1.7147
C 0.2050 0.4070 0.9741
H -2.1866 2.0003 -1.7436
H -2.5818 0.1511 1.4725
H 0.9210 0.8130 -0.8829

Rotational constants (GHz): 0.617, 0.148, 0.135

**c1nc2c([nH]1)S[C@H](NC[C@@]13NCNC[C@@H]1CSS3)C2, C11H17N5S3**

36
C11H17N5S3
C -1.9713 0.2792 1.6709
C -1.0169 -1.6014 0.4180
N -1.0459 -0.8520 1.6786
H -2.3045 -2.1491 -1.2109
H 2.0629 -0.0967 -1.8015
N -3.3298 -0.0226 1.2654
C -3.3351 -0.6701 -0.0367
C 4.5110 3.8855 -1.1565
H 5.1833 4.7104 -1.3135
C 3.2737 0.6573 -0.1600
H -3.0220 0.0752 -0.7711
C 2.6439 2.7455 -1.1743
H -0.0346 -1.4515 -1.4814
H -3.9119 -3.4644 0.0796
H -4.3561 -0.9541 -0.2921
N 3.1834 3.9599 -1.4984
H 2.7163 4.7411 -1.9187
H -0.7213 0.0719 -0.9017
H -3.1377 -2.9777 1.6053
S -1.7589 -4.4399 0.2788
N 1.1158 -0.5063 -0.0244
H 0.9856 -0.1421 0.9128
C -2.9788 -3.1363 0.5374
S 1.0623 2.0323 -1.2326
S -0.1845 -3.2009 0.8280
C 1.9198 0.3423 -0.8153
N 4.8323 2.7193 -0.6439
H -3.7743 -0.6123 1.9579
H -1.9785 0.7070 2.6706
H -1.5817 1.0357 0.9864
C -0.1724 -0.8330 -0.5936
H 3.1575 0.6564 0.9282
H 3.9853 -0.1255 -0.4172
C -2.4174 -1.9011 -0.1519
H -1.2602 -1.4860 2.4372
C 3.6606 2.0041 -0.6593

Rotational constants (GHz): 0.712, 0.136, 0.123

**c1nc2c([nH]1)SC[C@H](C[C@@H]1CCCCNC1)CCC2, C15H25N3S**

44
C15H25N3S
H -2.6316 -2.0455 2.3686
H 0.0216 0.3580 -2.9365
N 4.5973 -0.2219 -2.8080
C -2.7638 -1.0123 2.0427
H -0.4824 2.0936 -0.6678
C -1.3231 0.7887 0.8277
H 1.5787 -0.8740 1.6170
C -2.5000 1.7506 1.0506
H 4.6714 0.1046 -3.7544
S 1.9434 -0.9175 -3.0657
C 2.9252 -1.6122 0.1078
H -0.5779 1.0520 1.5864
H -4.8938 -1.3313 2.1798
H 1.4017 1.3634 -2.5017
N 5.1463 -0.7762 -0.7373
C 0.5666 0.2254 -0.8462
C -4.1815 -0.8672 1.4921
H 1.3546 1.4256 0.7733
N -3.7741 1.4139 0.4330
H 2.1232 -2.1813 -0.3666
C 3.8293 -1.1032 -0.9562
H -2.6909 1.8517 2.1203
H 3.4739 -2.2901 0.7608
H -3.6504 1.0315 -0.4948
C -4.6371 0.5679 1.2438
C 0.9258 0.3979 -2.3250
H -0.7721 -1.2372 1.2619
H 6.5758 0.0780 -2.0650
H -2.0106 -1.1008 0.0448
H 2.5088 1.1200 -0.4932
C 5.5739 -0.2645 -1.8715
H -2.6361 -0.3931 2.9355
C -0.7072 1.0277 -0.5531
H -2.1889 2.7397 0.7019
H -1.4615 0.7834 -1.3106
C 1.7169 0.6512 0.0943
C -1.6837 -0.6933 1.0079
H -4.7568 1.0759 2.2042
C 2.3306 -0.4654 0.9368
H -4.2431 -1.4308 0.5558
H 0.3438 -0.8333 -0.6924
H -5.6244 0.5502 0.7785
H 3.1209 -0.0366 1.5560
C 3.4609 -0.7630 -2.2357

Rotational constants (GHz): 0.873, 0.150, 0.142

**c1nc2c(c3[nH]nnc13)C[C@H](/N=N/[C@H]1[C@H]3CCCN[C@@H]31)C2, C14H17N7**

38
C14H17N7
C -2.6017 -1.2665 1.7885
H 5.1823 1.7854 -4.2982
H -2.7668 -2.2581 2.1949
N 0.1766 -0.7489 -0.3375
H 2.5783 -0.5895 0.3542
C -5.1475 -1.6531 1.6666
H 0.4633 1.2963 -0.7000
H -3.3442 -0.1388 0.1386
N 5.4855 1.7050 0.0165
H 2.2409 1.0674 0.8607
C 2.8089 0.7353 -2.3179
C -1.7381 -1.4569 0.5524
C 3.3074 0.8805 -1.0347
N 6.5254 2.2160 -1.8015
H -5.3249 -0.2278 3.2697
N 6.6369 2.1988 -0.5213
C 4.6690 1.5333 -3.3800
H 5.4127 1.6193 1.0133
H -5.0267 0.5080 1.7117
N -4.3977 -1.9903 0.4124
H 0.7457 0.6161 -2.9778
C -3.2225 -1.1755 0.4466
H 1.4643 -0.9224 -2.5014
H -6.2115 -1.6142 1.4350
H -1.3200 -2.4470 0.4214
C 1.0069 0.3560 -0.8088
H -2.9921 -0.3770 3.7277
N -0.9295 -0.3719 0.0867
H -2.8464 0.7974 2.4211
H -4.9642 -1.7939 -0.4005
C -4.7345 -0.3214 2.3573
H -5.0105 -2.4727 2.3735
C 1.4262 0.1452 -2.2721
C 2.3241 0.4112 -0.0054
C 4.6011 1.3922 -0.9596
C -3.2001 -0.2013 2.6726
C 5.2802 1.7243 -2.1345
N 3.4433 1.0394 -3.4700

Rotational constants (GHz): 1.144, 0.098, 0.093

**c1nc2c(c3[nH]nnc13)C[C@H](/N=N/[C@@H]1[C@H]3CCCN[C@H]31)C2, C14H17N7**

38
C14H17N7
H 1.2624 1.3843 -1.5197
H -5.7442 0.0382 2.4222
N -0.0009 0.1037 0.2145
C -5.4220 -0.6940 0.4153
H -3.4127 -0.6513 3.2114
H 3.9115 1.3509 -4.0151
C -2.8841 -1.5624 1.3426
C 4.3406 1.1474 -1.9231
C 5.5919 1.3816 -1.3483
H 6.7346 1.4090 0.4926
H 1.6628 -0.1643 -2.2661
H -5.8692 -1.6734 0.6071
H -6.2005 -0.0657 -0.0149
C 1.3838 -0.2453 -0.0903
C -4.9145 -0.1209 1.7321
C 3.2756 0.7534 -1.1159
H -2.3070 -2.4309 1.6290
H -2.7410 -2.2170 -0.7538
C -3.9108 -1.0917 2.3465
C -3.1519 -1.4372 -0.1262
H 1.9162 1.1389 1.4942
N 5.8402 1.7559 -3.4618
C -2.1049 -0.5559 0.5377
H -2.3244 0.4998 0.6494
H 2.5373 -0.4890 1.7671
C 5.7720 1.2306 0.0324
N 4.5452 1.3933 -3.2386
H -4.4536 0.8536 1.5533
H -4.2034 0.0207 -1.0623
N -0.7485 -0.8897 0.2630
H -4.4574 -1.9679 2.7041
C 2.3390 0.2591 1.0030
H 1.4728 -1.3274 -0.2033
N 4.7682 0.8663 0.8159
N -4.3801 -0.8553 -0.5932
N 6.4732 1.7511 -2.3435
C 1.8316 0.4602 -1.3890
C 3.5722 0.6414 0.2314

Rotational constants (GHz): 1.118, 0.100, 0.094

**c1nc2c(c3[nH]nnc13)CCCN2, C8H9N5**

22
C8H9N5
N 1.5631 -1.2622 -1.0424
C 0.5812 0.3526 -2.4572
H -1.6542 2.3785 -1.5618
C -0.2293 0.7823 -1.4061
H 1.7604 -2.0362 1.1962
N 0.3085 1.1104 -3.5753
H -1.4054 0.0162 3.0578
H 1.0533 -0.0318 2.6512
C 0.4243 -0.8843 2.3640
N -0.9514 1.7848 -1.9612
H -1.6134 -1.2673 1.8667
H -0.6908 1.5963 1.3987
C -0.1762 0.2040 -0.1393
C 0.7587 -0.8277 -0.0368
H 2.1347 -1.0577 -3.0085
C -1.0366 0.6305 1.0189
H -2.0656 0.7780 0.6816
C 1.4800 -0.6918 -2.2289
N 0.9018 -1.5136 1.1491
N -0.6044 1.9616 -3.2737
H 0.4628 -1.6161 3.1682
C -1.0015 -0.4066 2.1388

Rotational constants (GHz): 1.826, 0.652, 0.489